## Reaction thermochemistry, calculated (gas phase, 298.15 K, machine-learned potential, ±0.9 kcal/mol)

reaction: type, heat of reaction (kcal/mol)
O=[N+]([O-])C1CCC(Cc2ccccc2Cl)CC1 + Cl = O=[N+]([O-])C1CCC(Cc2ccccc2)CC1 + ClCl: reverse of the chlorination of the aromatic ring, 30.1